**Calculated enthalpies of homolysis (gas phase, 298.15 K, ±0.6 kcal/mol)**

CC(C1CCCc2[nH]ccc2C1)n1cncn1:

| bond | radicals formed | enthalpy of homolysis (kcal/mol) |
| --- | --- | --- |
| C-H | CC(C1CCCc2[nH][c]cc2C1)n1cncn1 + [H] (hydrogen atom) | 119.7 |
| C-H | CC(C1CCCc2[nH]c[c]c2C1)n1cncn1 + [H] (hydrogen atom) | 119.1 |
| C-H | CC(C1CCCc2[nH]ccc2C1)n1[c]ncn1 + [H] (hydrogen atom) | 117.6 |
| C-H | CC(C1CCCc2[nH]ccc2C1)n1cn[c]n1 + [H] (hydrogen atom) | 115.5 |
| C-H | [CH2]C(C1CCCc2[nH]ccc2C1)n1cncn1 + [H] (hydrogen atom) | 101.5 |
| C-H | CC(C1C[CH]Cc2[nH]ccc2C1)n1cncn1 + [H] (hydrogen atom) | 98.8 |
| C-N | C[CH]C1CCCc2[nH]ccc2C1 + C1=NC=N[N]1 | 97.1 |
| C-H | CC(C1[CH]CCc2[nH]ccc2C1)n1cncn1 + [H] (hydrogen atom) | 95.8 |
| C-H | CC([C]1CCCc2[nH]ccc2C1)n1cncn1 + [H] (hydrogen atom) | 93.8 |
| C-H | C[C](C1CCCc2[nH]ccc2C1)n1cncn1 + [H] (hydrogen atom) | 92.8 |
| C-H | CC(C1[CH]c2cc[nH]c2CCC1)n1cncn1 + [H] (hydrogen atom) | 88.9 |
| N-H | CC(C1CCCC2=C(C=C[N]2)C1)n1cncn1 + [H] (hydrogen atom) | 87.5 |
| C-H | CC(C1CC[CH]c2[nH]ccc2C1)n1cncn1 + [H] (hydrogen atom) | 85.7 |
| C-C | [CH3] (methyl radical) + [CH](C1CCCc2[nH]ccc2C1)n1cncn1 | 84.0 |
| C-C | C[CH]n1cncn1 + [CH]1CCCc2[nH]ccc2C1 | 82.3 |

CC(C1CCCc2cccc(C(F)(F)F)c2C1)n1cnnc1:

| bond | radicals formed | enthalpy of homolysis (kcal/mol) |
| --- | --- | --- |
| C-F | CC(C1CCCc2cccc([C](F)F)c2C1)n1cnnc1 + [F] (fluorine atom) | 121.5 |
| C-H | CC(C1CCCc2cccc(C(F)(F)F)c2C1)n1[c]nnc1 + [H] (hydrogen atom) | 117.7 |
| C-H | CC(C1CCCc2cc[c]c(C(F)(F)F)c2C1)n1cnnc1 + [H] (hydrogen atom) | 113.8 |
| C-H | CC(C1CCCc2c[c]cc(C(F)(F)F)c2C1)n1cnnc1 + [H] (hydrogen atom) | 113.5 |
| C-H | CC(C1CCCc2[c]ccc(C(F)(F)F)c2C1)n1cnnc1 + [H] (hydrogen atom) | 112.7 |
| C-C | CC(C1CCCc2ccc[c]c2C1)n1cnnc1 + F[C](F)F | 107.8 |
| C-H | [CH2]C(C1CCCc2cccc(C(F)(F)F)c2C1)n1cnnc1 + [H] (hydrogen atom) | 101.9 |
| C-H | CC(C1[CH]CCc2cccc(C(F)(F)F)c2C1)n1cnnc1 + [H] (hydrogen atom) | 99.0 |
| C-H | CC(C1C[CH]Cc2cccc(C(F)(F)F)c2C1)n1cnnc1 + [H] (hydrogen atom) | 98.5 |
| C-H | CC([C]1CCCc2cccc(C(F)(F)F)c2C1)n1cnnc1 + [H] (hydrogen atom) | 94.4 |
| C-H | C[C](C1CCCc2cccc(C(F)(F)F)c2C1)n1cnnc1 + [H] (hydrogen atom) | 94.2 |
| C-H | CC(C1[CH]c2c(cccc2C(F)(F)F)CCC1)n1cnnc1 + [H] (hydrogen atom) | 91.4 |
| C-H | CC(C1CC[CH]c2cccc(C(F)(F)F)c2C1)n1cnnc1 + [H] (hydrogen atom) | 89.9 |
| C-N | C[CH]C1CCCc2cccc(C(F)(F)F)c2C1 + C1=NN=C[N]1 | 88.9 |
| C-C | [CH3] (methyl radical) + FC(F)(F)c1cccc2c1CC([CH]n1cnnc1)CCC2 | 85.6 |
| C-C | C[CH]n1cnnc1 + FC(F)(F)c1cccc2c1C[CH]CCC2 | 82.5 |

CC(C1CCNC1)C1Cc2ccnnc2C1:

| bond | radicals formed | enthalpy of homolysis (kcal/mol) |
| --- | --- | --- |
| C-H | CC(C1CCNC1)C1Cc2[c]cnnc2C1 + [H] (hydrogen atom) | 110.8 |
| C-H | CC(C1CCNC1)C1Cc2c[c]nnc2C1 + [H] (hydrogen atom) | 107.9 |
| C-H | [CH2]C(C1CCNC1)C1Cc2ccnnc2C1 + [H] (hydrogen atom) | 101.0 |
| C-H | CC(C1[CH]CNC1)C1Cc2ccnnc2C1 + [H] (hydrogen atom) | 97.4 |
| C-H | C[C](C1CCNC1)C1Cc2ccnnc2C1 + [H] (hydrogen atom) | 96.4 |
| C-H | CC([C]1Cc2ccnnc2C1)C1CCNC1 + [H] (hydrogen atom) | 94.5 |
| C-H | CC([C]1CCNC1)C1Cc2ccnnc2C1 + [H] (hydrogen atom) | 94.4 |
| N-H | CC(C1CC[N]C1)C1Cc2ccnnc2C1 + [H] (hydrogen atom) | 92.0 |
| C-H | CC(C1C[CH]NC1)C1Cc2ccnnc2C1 + [H] (hydrogen atom) | 90.6 |
| C-H | CC(C1[CH]NCC1)C1Cc2ccnnc2C1 + [H] (hydrogen atom) | 90.5 |
| C-H | CC(C1[CH]c2nnccc2C1)C1CCNC1 + [H] (hydrogen atom) | 88.5 |
| C-C | [CH3] (methyl radical) + [CH](C1CCNC1)C1Cc2ccnnc2C1 | 87.8 |
| C-H | CC(C1[CH]c2ccnnc2C1)C1CCNC1 + [H] (hydrogen atom) | 86.4 |
| C-C | C[CH]C1CCNC1 + [CH]1Cc2ccnnc2C1 | 84.9 |
| C-C | C[CH]C1Cc2ccnnc2C1 + [CH]1CCNC1 | 84.4 |